# Bonds broken and formed, computed (gas phase, 298.15 K, bond dissociation enthalpies in kJ/mol, machine-learned potential, ±2 kJ/mol)

O=S(=O)(O)OCc1cccs1 + OO → O=S(=O)(O)O + OOCc1cccs1
Broken: S-O in O=S(=O)(O)OCc1cccs1 362, O-O in OO 210
Formed: S-O in O=S(=O)(O)O 389, O-O in OOCc1cccs1 192
ΔH = 572 - 581 = -9 kJ/mol